# Calculated electron affinities of radicals (isolated molecules, 298.15 K, ±1.9 kJ/mol)

radical: anion; electron affinity (kJ/mol)
[NH]CC#Cc1nnsn1: [NH-]CC#Cc1nnsn1; 144.4
[CH2]S(=O)C(C)=C=O: [CH2-]S(=O)C(C)=C=O; 202.3
Cc1nc(C[O])cs1: Cc1nc(C[O-])cs1; 206.8
[CH2]C(=O)OCOC(C)=S: [CH2-]C(=O)OCOC(C)=S; 219.5
[O]CCSCCCl: [O-]CCSCCCl; 246.4